## Electron affinities of radicals, computed (gas phase, 298.15 K, ±2 kJ/mol)

radical	anion	electron affinity (kJ/mol)
CC(C)CC([NH])CC#N	CC(C)CC([NH-])CC#N	153.4
CC(C)CC(N)[CH]C#N	CC(C)CC(N)[CH-]C#N	157.8
CC(C)CC([NH])CC(C)(C)C	CC(C)CC([NH-])CC(C)(C)C	105.1
CC(C)CC([NH])CC(C)C	CC(C)CC([NH-])CC(C)C	102.9
CC(C)CC(N)[CH]C(N)=O	CC(C)CC(N)[CH-]C(N)=O	167.2
CC(C)CC(N)CC([NH])=O	CC(C)CC(N)CC([NH-])=O	297.4
CC(C)CC([NH])CCN	CC(C)CC([NH-])CCN	115.7
CC(C)CC(N)CC[NH]	CC(C)CC(N)CC[NH-]	113.1